Conformers of N[C@]1(O)C[C@H]1N(C(=O)c1ccccn1)C(F)(F)F (calculated, isolated molecules, atoms numbered as in the SMILES, hydrogens last, ±0.4 kJ/mol)

conformer: shape, energy above the lowest (kJ/mol)
- 1: H19-N1-C2-O3 61°; N1-C2-O3-H21 79°; C4-C5-N6-C7 162°; C5-N6-C7-O8 149°; N6-C7-C9-C10 136°; hydrogen bond O3-H···N14 1.91 Å, 0.00
- 2: H19-N1-C2-O3 56°; N1-C2-O3-H21 77°; C4-C5-N6-C7 134°; C5-N6-C7-O8 -23°; N6-C7-C9-C10 131°; hydrogen bond O3-H···O8 1.98 Å, 0.47
- 3: H19-N1-C2-O3 158°; N1-C2-O3-H21 -50°; C4-C5-N6-C7 115°; C5-N6-C7-O8 -155°; N6-C7-C9-C10 -157°, 1.75
- 4: H19-N1-C2-O3 -63°; N1-C2-O3-H21 82°; C4-C5-N6-C7 -50°; C5-N6-C7-O8 -14°; N6-C7-C9-C10 155°, 7.57
- 5: H19-N1-C2-O3 61°; N1-C2-O3-H21 178°; C4-C5-N6-C7 -41°; C5-N6-C7-O8 -126°; N6-C7-C9-C10 -155°; hydrogen bond O3-H···N14 2.00 Å, 12.18